Enthalpies of isomers, computed (isolated molecules, 298.15 K)

**C8H18N4 (±0.9 kJ/mol)**

isomer	enthalpy above the lowest of these (kJ/mol)
C1C[C@H]2CNCCN[C@@H]2NCN1	0
C1C[C@H]2CNCCN[C@H]2NCN1	3

**C6H8O2S (±1.7 kJ/mol)**

isomer	enthalpy above the lowest of these (kJ/mol)
CC(O)(O)c1cccs1	0
CC(=O)O/C=C\C=C/S	75
O[C@H](CS)c1ccco1	76
COc1ccc(CO)s1	105
CSCC#CCC(=O)O	124
COc1ccc(SC)o1	126
COC(=O)C1=C[C@H](S)C1	134
COc1cocc1SC	149
C#CCCC(=O)OCS	154
COC(=O)CC#CSC	171
C#CCSCC(=O)OC	178
CC(=O)C=C=C[S@](C)=O	242

**C6H11NOS (±0.8 kJ/mol)**

isomer	enthalpy above the lowest of these (kJ/mol)
C#CC[C@H](N)C[S@@](C)=O	0
C#CC[C@H](N)C[S@](C)=O	5